Computed bonds broken and formed (gas phase, 298.15 K, bond dissociation enthalpies in kJ/mol, machine-learned potential, ±1.8 kJ/mol)

C=CC=CCl + hydrogen fluoride (F) → C=CC=CF + hydrogen chloride (Cl); broken C-Cl in C=CC=CCl 401.2, F-H in hydrogen fluoride (F) 570.3; formed C-F in C=CC=CF 520.4, Cl-H in hydrogen chloride (Cl) 431.1; ΔH 971.5 - 951.5 = 20.0 kJ/mol